Geometry (computed, isolated molecules, Å, at the energy minimum)

O=C(CO)SC[C@H]1CO1, C5H8O3S

Rotational constants (GHz): 2.827, 0.753, 0.637

17
O=C(CO)SC[C@H]1CO1 C5H8O3S
C -0.2961 0.6908 -2.3111
O 0.5057 -1.3637 0.0701
H 0.4125 1.2930 -2.8638
H -0.0900 -0.3686 -2.2449
S -0.6394 0.6408 1.3566
C 0.5239 -0.6458 1.0435
H 2.1478 -2.2213 0.9678
O 2.4765 -1.8281 1.7858
C -1.1019 1.3136 -1.2658
H -1.7263 -0.5468 -0.4042
H 1.0568 -1.0489 3.0621
H -0.9622 2.3702 -1.0637
O -1.6726 1.0284 -2.5395
H 2.0939 0.1334 2.2586
C 1.5724 -0.8173 2.1253
C -1.6575 0.5039 -0.1307
H -2.6439 0.8664 0.1538

O=C(CO)SCc1ccc(Cl)cc1, C9H9ClO2S

Rotational constants (GHz): 1.266, 0.268, 0.243

22
O=C(CO)SCc1ccc(Cl)cc1 C9H9ClO2S
H -0.7333 -3.5143 -0.5396
H -0.8129 1.0490 1.4524
C 0.0440 -2.1687 0.9042
C 1.6029 0.0632 0.7139
C 0.7372 1.0374 -0.0270
C -1.2911 2.3464 -0.1857
Cl -1.8633 3.9567 -2.2748
C 0.3478 2.4414 -1.9608
H 2.6564 0.3215 0.6245
C -0.4855 1.4454 0.5017
S 1.4927 -1.6307 0.0624
O -1.4935 -3.9626 1.3269
C 1.1424 1.5437 -1.2619
O -0.5504 -1.5113 1.7288
H -1.7432 -3.1919 1.8514
H 0.6604 2.8351 -2.9162
H 0.4005 -4.2534 0.5959
C -0.4334 -3.5532 0.5122
H 1.3382 0.0127 1.7672
H 2.0891 1.2333 -1.6853
H -2.2384 2.6654 0.2224
C -0.8666 2.8349 -1.4126

O=C(CO)SCc1ccco1, C7H8O3S

Rotational constants (GHz): 1.985, 0.530, 0.472

19
O=C(CO)SCc1ccco1 C7H8O3S
C 1.3685 -1.1316 2.6364
H -3.6871 0.3640 -2.0733
H 0.4342 -1.6900 2.7534
H 1.1061 1.7322 -0.3790
H 2.7414 -1.8992 1.5571
O 2.4587 -1.9926 2.4752
O -2.0825 1.1515 -1.0330
H 1.5026 -0.5157 3.5280
S 0.0084 1.0423 1.6151
H -1.8031 -1.1927 -3.2927
C 1.2102 -0.2303 1.4279
H -0.3121 2.7321 0.0066
O 1.8662 -0.4061 0.4259
C -1.6573 -0.4471 -2.5321
H 0.5655 -0.4216 -2.1216
C -0.7381 0.9275 -1.0355
C 0.0629 1.7145 -0.0769
C -2.6221 0.3042 -1.9501
C -0.4223 -0.0415 -1.9314

O=C(COC(F)(F)F)SC[C@H]1CO1, C6H7F3O3S

Rotational constants (GHz): 1.795, 0.294, 0.275

20
O=C(COC(F)(F)F)SC[C@H]1CO1 C6H7F3O3S
C -0.4659 -3.0569 0.2660
H 2.4738 -1.9081 -1.0048
O -0.8411 0.0308 -0.5264
C -1.3230 3.3849 -0.4282
C -0.1242 1.8643 0.8587
O -1.3628 2.4892 0.5727
H -0.1367 1.6256 1.9197
H 1.5221 -2.8734 1.1836
O 0.5129 -3.8850 -0.3788
C 1.4859 -1.6370 -0.6361
F -0.6239 4.4763 -0.0919
S 1.7021 -0.0559 0.2112
H 0.7162 2.5317 0.6664
H -1.1298 -2.5263 -0.4024
C 0.0456 0.5665 0.0792
C 0.9496 -2.6991 0.2788
H 0.8174 -1.4825 -1.4805
F -2.5552 3.7503 -0.7071
F -0.7521 2.8966 -1.5312
H -0.9109 -3.4919 1.1511